Calculated geometry (isolated molecules, Å, at the energy minimum):

CO[C@@](O)(CN)OC(F)(F)F, C4H8F3NO3:

19
C4H8F3NO3
C 0.066 -2.538 -0.240
O 0.411 -1.254 -0.762
C 0.414 -0.244 0.146
O 1.156 -0.552 1.250
C 0.931 1.019 -0.529
N 1.142 2.031 0.497
O -0.947 -0.047 0.698
C -1.923 0.485 -0.036
F -3.081 0.223 0.553
F -1.824 1.829 -0.125
F -1.981 0.032 -1.288
H -0.930 -2.519 0.197
H 0.790 -2.855 0.506
H 0.083 -3.211 -1.089
H 1.388 0.308 1.637
H 1.890 0.740 -0.960
H 0.266 1.313 -1.339
H 1.855 2.687 0.216
H 0.294 2.553 0.668

Rotational constants (GHz): 1.407, 1.037, 0.755

CO[C@@](O)(CNC(C)=O)C(=O)O, C6H11NO5:

23
C6H11NO5
C -2.601 -2.121 -0.157
O -1.198 -2.037 0.058
C -0.674 -0.757 -0.075
O -1.242 0.137 0.848
C 0.826 -0.931 0.115
N 1.574 0.292 -0.086
C 1.659 1.240 0.872
C 2.558 2.410 0.590
O 1.020 1.153 1.918
C -0.945 -0.201 -1.497
O -0.476 -0.705 -2.480
O -1.723 0.881 -1.533
H -3.139 -1.479 0.539
H -2.855 -1.851 -1.185
H -2.872 -3.156 0.015
H -0.547 0.442 1.463
H 0.995 -1.301 1.125
H 1.163 -1.671 -0.603
H 2.073 0.418 -0.947
H 1.939 3.294 0.447
H 3.183 2.264 -0.287
H 3.183 2.579 1.463
H -1.905 1.100 -0.603

Rotational constants (GHz): 1.593, 0.638, 0.577

CO[C@@](O)(CNC(C)=O)[C@@H]1CO1, C7H13NO4:

25
C7H13NO4
C -2.119 2.309 -0.732
O -0.811 2.013 -0.270
C -0.524 0.636 -0.181
O -0.656 -0.009 -1.413
C 0.917 0.602 0.323
N 1.507 -0.714 0.287
C 2.033 -1.212 -0.854
C 2.608 -2.600 -0.770
O 2.055 -0.567 -1.898
C -1.487 -0.072 0.761
C -1.624 0.340 2.152
O -0.896 -0.847 1.815
H -2.875 2.014 -0.000
H -2.318 1.812 -1.681
H -2.160 3.385 -0.867
H 0.192 0.047 -1.881
H 0.962 0.986 1.338
H 1.495 1.260 -0.322
H 1.319 -1.332 1.056
H 2.116 -3.224 -1.512
H 2.496 -3.046 0.215
H 3.664 -2.549 -1.024
H -2.318 -0.564 0.271
H -2.557 0.168 2.671
H -1.018 1.160 2.516

Rotational constants (GHz): 1.527, 0.671, 0.533

CO[C@@](O)(CNC(C)=O)N(C)C, C7H16N2O3:

28
C7H16N2O3
C 3.050 -0.937 0.839
O 2.292 0.049 0.151
C 0.900 -0.114 0.248
O 0.467 -0.151 1.567
C 0.386 1.145 -0.473
N -1.048 1.329 -0.403
C -1.637 1.897 0.673
C -3.123 2.122 0.585
O -0.998 2.203 1.674
N 0.536 -1.389 -0.340
C -0.832 -1.834 -0.152
C 0.955 -1.550 -1.717
H 4.084 -0.610 0.779
H 2.742 -1.001 1.880
H 2.942 -1.916 0.373
H 0.183 0.740 1.826
H 0.686 1.106 -1.517
H 0.870 2.004 -0.012
H -1.619 1.076 -1.187
H -3.533 1.888 -0.395
H -3.328 3.162 0.826
H -3.610 1.503 1.336
H -0.875 -2.908 -0.336
H -1.146 -1.640 0.867
H -1.539 -1.354 -0.844
H 0.882 -2.603 -1.986
H 0.327 -0.987 -2.426
H 1.985 -1.229 -1.837

Rotational constants (GHz): 1.554, 0.632, 0.546